**Calculated conformers (gas phase, atoms numbered as in the SMILES, hydrogens last, ±0.4 kJ/mol)**

N[C@@H]1C[C@@H]2CCO[C@H](CO)C[C@H]21

conformer	shape	energy above the lowest (kJ/mol)
1	H13-N1-C2-C3 -73°; O7-C8-C9-O10 59°; C8-C9-O10-H26 -53°	0.00
2	H13-N1-C2-C3 180°; O7-C8-C9-O10 59°; C8-C9-O10-H26 -53°	0.44
3	H13-N1-C2-C3 174°; O7-C8-C9-O10 60°; C8-C9-O10-H26 -53°	3.93
4	H13-N1-C2-C3 179°; O7-C8-C9-O10 -56°; C8-C9-O10-H26 52°	4.18
5	H13-N1-C2-C3 -72°; O7-C8-C9-O10 -56°; C8-C9-O10-H26 52°	4.72

N[C@@H]1C[C@@H]2CCS[C@@H]2CN1

conformer	shape	energy above the lowest (kJ/mol)
1	H11-N1-C2-C3 68°; N1 on C2 equatorial; C5 on C4 equatorial; S7 on C8 axial	0.00
2	H11-N1-C2-C3 55°; N1 on C2 equatorial; C5 on C4 equatorial; S7 on C8 axial	0.47
3	H11-N1-C2-C3 71°	10.68
4	H11-N1-C2-C3 -59°	12.71
5	H11-N1-C2-C3 -168°; N1 on C2 equatorial; C5 on C4 equatorial; S7 on C8 axial	13.69